Bonds broken and formed (computed, gas phase, 298.15 K, bond dissociation enthalpies in kJ/mol, ±1.8 kJ/mol)

OC1C2CC12 + ammonia, N -> NC1C2CC12 + water, O
Broken: C-O in OC1C2CC12 407.0, N-H in ammonia, N 448.6
Formed: C-N in NC1C2CC12 369.0, O-H in water, O 496.4
ΔH = 855.6 - 865.4 = -9.8 kJ/mol

NC(=O)CF + ammonia, N -> NNC(=O)CF + hydrogen, [H][H]
Broken: N-H in NC(=O)CF 486.6, N-H in ammonia, N 448.6
Formed: N-N in NNC(=O)CF 336.6, H-H in hydrogen, [H][H] 435.4
ΔH = 935.2 - 772.0 = 163.2 kJ/mol